Conformers, calculated (gas phase, atoms numbered as in the SMILES, hydrogens last, from a machine-learned potential, ±0.1 kcal/mol):

C[C@H](F)O[C@]1(C(=O)S[C@H](O)C(N)=O)Cc2nc(/C=N\O)oc21:

conformer: shape | relative energy (kcal/mol)
1: C1-C2-O4-C5 -153°; C2-O4-C5-C6 77°; O4-C5-C6-O7 -17°; C5-C6-S8-C9 169°; C6-S8-C9-O10 -152°; hydrogen bond O10-H···O13 1.95 Å; hydrogen bond N12-H···O7 2.03 Å | 0.00
2: C1-C2-O4-C5 -179°; C2-O4-C5-C6 -86°; O4-C5-C6-O7 -30°; C5-C6-S8-C9 170°; C6-S8-C9-O10 -153°; hydrogen bond O10-H···O13 1.95 Å; hydrogen bond N12-H···O7 2.01 Å | 0.21
3: C1-C2-O4-C5 -160°; C2-O4-C5-C6 75°; O4-C5-C6-O7 -161°; C5-C6-S8-C9 178°; C6-S8-C9-O10 -61°; hydrogen bond O10-H···O7 2.02 Å | 0.92
4: C1-C2-O4-C5 -180°; C2-O4-C5-C6 -90°; O4-C5-C6-O7 -24°; C5-C6-S8-C9 160°; C6-S8-C9-O10 68°; hydrogen bond O10-H···O7 2.04 Å | 1.36
5: C1-C2-O4-C5 -166°; C2-O4-C5-C6 -157°; O4-C5-C6-O7 -157°; C5-C6-S8-C9 168°; C6-S8-C9-O10 66°; hydrogen bond O10-H···O7 2.02 Å | 3.24

C[C@H](F)O[C@]1(C(=O)S[C@@H](O)C(N)=O)Cc2nc(/C=N\O)oc21:

1: C1-C2-O4-C5 -179°; C2-O4-C5-C6 -87°; O4-C5-C6-O7 -31°; C5-C6-S8-C9 -179°; C6-S8-C9-O10 155°; hydrogen bond O10-H···O13 1.96 Å; hydrogen bond N12-H···O7 2.01 Å | 0.00
2: C1-C2-O4-C5 -179°; C2-O4-C5-C6 -91°; O4-C5-C6-O7 154°; C5-C6-S8-C9 -159°; C6-S8-C9-O10 -70°; hydrogen bond O10-H···O7 2.07 Å | 0.75
3: C1-C2-O4-C5 -169°; C2-O4-C5-C6 64°; O4-C5-C6-O7 26°; C5-C6-S8-C9 -159°; C6-S8-C9-O10 -66°; hydrogen bond O10-H···O7 2.00 Å; hydrogen bond O20-H···N16 1.80 Å | 1.20
4: C1-C2-O4-C5 -163°; C2-O4-C5-C6 72°; O4-C5-C6-O7 -157°; C5-C6-S8-C9 166°; C6-S8-C9-O10 129°; hydrogen bond O10-H···O13 1.94 Å | 1.85
5: C1-C2-O4-C5 180°; C2-O4-C5-C6 -87°; O4-C5-C6-O7 -31°; C5-C6-S8-C9 174°; C6-S8-C9-O10 61°; hydrogen bond O10-H···O7 1.98 Å | 2.28

OB(O)[N@]1C[C@H]1C1CC1:

1: H10-O1-B2-O3 3°; O1-B2-O3-H11 -177°; O1-B2-N4-C5 -41°; C5-C6-C7-C8 -114° | 0.00
2: H10-O1-B2-O3 177°; O1-B2-O3-H11 -3°; O1-B2-N4-C5 -60°; C5-C6-C7-C8 173° | 0.11
3: H10-O1-B2-O3 -3°; O1-B2-O3-H11 177°; O1-B2-N4-C5 124°; C5-C6-C7-C8 15° | 0.64
4: H10-O1-B2-O3 3°; O1-B2-O3-H11 -3°; O1-B2-N4-C5 -49°; C5-C6-C7-C8 175° | 3.24
5: H10-O1-B2-O3 3°; O1-B2-O3-H11 -2°; O1-B2-N4-C5 -48°; C5-C6-C7-C8 15° | 3.70

O=C(S)CCC(=O)c1ccc(Cl)cc1:

1: O1-C2-S3-H15 3°; O1-C2-C4-C5 21°; C2-C4-C5-C6 69°; C4-C5-C6-O7 5°; C5-C6-C8-C9 0° | 0.00
2: O1-C2-S3-H15 0°; O1-C2-C4-C5 1°; C2-C4-C5-C6 180°; C4-C5-C6-O7 0°; C5-C6-C8-C9 180° | 0.53
3: O1-C2-S3-H15 0°; O1-C2-C4-C5 -1°; C2-C4-C5-C6 -68°; C4-C5-C6-O7 -39°; C5-C6-C8-C9 155° | 1.02
4: O1-C2-S3-H15 -180°; O1-C2-C4-C5 0°; C2-C4-C5-C6 -180°; C4-C5-C6-O7 0°; C5-C6-C8-C9 0° | 1.13

O=C(OCF)c1cccc(O)c1:

1: O1-C2-O3-C4 -3°; C2-O3-C4-F5 -85°; O1-C2-C6-C7 179°; C9-C10-O11-H18 -179° | 0.00
2: O1-C2-O3-C4 -2°; C2-O3-C4-F5 -85°; O1-C2-C6-C7 178°; C9-C10-O11-H18 0° | 0.63
3: O1-C2-O3-C4 0°; C2-O3-C4-F5 180°; O1-C2-C6-C7 -180°; C9-C10-O11-H18 -180° | 1.32
4: O1-C2-O3-C4 0°; C2-O3-C4-F5 -180°; O1-C2-C6-C7 0°; C9-C10-O11-H18 180° | 1.50